**Calculated conformers (isolated molecules, atoms numbered as in the SMILES, hydrogens last, machine-learned potential, ±0.1 kcal/mol)**

NS(=O)(=O)[C@H]1Cc2ncoc2S1:

conformer: shape | energy above the lowest (kcal/mol)
1: H13-N1-S2-O3 -121°; N1-S2-C5-C6 -63° | 0.00
2: H13-N1-S2-O3 -14°; N1-S2-C5-C6 -178° | 0.48
3: H13-N1-S2-O3 -48°; N1-S2-C5-C6 -174° | 1.43
4: H13-N1-S2-O3 127°; N1-S2-C5-C6 63° | 1.56

18
NS(=O)(=O)[C@H]1Cc2ncoc2S1 conformer 1, 0.00 kcal/mol
N 0.4750 -0.1831 2.0727
S 0.4767 1.3995 1.6657
O -0.4750 2.1038 2.4608
O 1.8427 1.8109 1.5910
C -0.1593 1.3898 -0.0087
C 0.7612 0.6095 -0.9891
C 0.0182 -0.6455 -1.2747
N 0.3049 -1.8432 -1.9106
C -0.8013 -2.5039 -1.8201
O -1.8224 -1.8547 -1.1719
C -1.2518 -0.6738 -0.8458
S -1.8734 0.7038 0.0083
H 1.3836 -0.4873 2.3879
H -0.2821 -0.4323 2.6904
H -0.2263 2.4477 -0.2557
H 1.7335 0.4472 -0.5261
H 0.9203 1.2015 -1.8906
H -1.0246 -3.4899 -2.1835

18
NS(=O)(=O)[C@H]1Cc2ncoc2S1 conformer 2, 0.48 kcal/mol
N -2.7675 -1.3331 -0.0341
S -1.2265 -1.4463 0.5139
O -1.2886 -2.0084 1.8263
O -0.3949 -2.0070 -0.4987
C -0.7769 0.2756 0.7231
C 0.7049 0.3628 1.1918
C 1.4484 0.7689 -0.0296
N 2.7827 0.8687 -0.3887
C 2.7351 1.3221 -1.5970
O 1.4744 1.5435 -2.0936
C 0.6899 1.1767 -1.0572
S -1.0358 1.1773 -0.8621
H -3.3953 -1.8691 0.5468
H -2.8444 -1.5487 -1.0171
H -1.4742 0.6694 1.4573
H 0.7948 1.1020 1.9882
H 1.0248 -0.5991 1.5924
H 3.5492 1.5447 -2.2617

18
NS(=O)(=O)[C@H]1Cc2ncoc2S1 conformer 3, 1.43 kcal/mol
N 1.0184 -2.8663 0.6854
S 0.5999 -1.8363 -0.4997
O -0.8197 -1.8588 -0.5898
O 1.4378 -2.1321 -1.6154
C 1.0891 -0.1889 0.0412
C 0.5809 0.8548 -0.9961
C -0.6380 1.4253 -0.3639
N -1.6788 2.2413 -0.7757
C -2.3893 2.3854 0.2933
O -1.9165 1.7356 1.4066
C -0.8006 1.1396 0.9359
S 0.4032 0.1591 1.7151
H 0.4969 -2.7557 1.5416
H 2.0096 -3.0132 0.7930
H 2.1739 -0.2095 0.1133
H 1.3454 1.6149 -1.1593
H 0.3869 0.3630 -1.9486
H -3.2988 2.9419 0.4232

18
NS(=O)(=O)[C@H]1Cc2ncoc2S1 conformer 4, 1.56 kcal/mol
N -1.1816 -2.5812 0.6786
S 0.2421 -2.0047 0.0878
O 0.7687 -2.9740 -0.8169
O 0.9926 -1.4986 1.1891
C -0.3231 -0.6207 -0.9024
C -1.0144 0.4714 -0.0409
C 0.0088 1.5408 0.0886
N 0.1374 2.7020 0.8331
C 1.2651 3.1895 0.4342
O 1.9170 2.4555 -0.5249
C 1.0765 1.4151 -0.7123
S 1.1593 0.0465 -1.7778
H -1.1944 -2.5637 1.6881
H -1.3933 -3.4930 0.3007
H -0.9859 -1.0532 -1.6474
H -1.9117 0.8258 -0.5494
H -1.3191 0.0532 0.9172
H 1.7561 4.0895 0.7547

NS(=O)(=O)[C@H]1Cc2nn[nH]c2[C@@H]1Cl:

1: H14-N1-S2-O3 -140°; N1-S2-C5-C6 -59° | 0.00
2: H14-N1-S2-O3 -133°; N1-S2-C5-C6 64° | 0.10

NS(=O)(=O)[C@H]1Cc2nonc2C[C@H]1F:

1: H15-N1-S2-O3 14°; N1-S2-C5-C6 -55° | 0.00
2: H15-N1-S2-O3 -171°; N1-S2-C5-C6 -60° | 0.10
3: H15-N1-S2-O3 127°; N1-S2-C5-C6 67° | 1.01
4: H15-N1-S2-O3 131°; N1-S2-C5-C6 179° | 1.77
5: H15-N1-S2-O3 172°; N1-S2-C5-C6 171° | 2.39

NS(=O)(=O)[C@H]1Cc2nonc2C[C@@H]1F:

1: H15-N1-S2-O3 -8°; N1-S2-C5-C6 66° | 0.00
2: H15-N1-S2-O3 -10°; N1-S2-C5-C6 -52° | 0.50
3: H15-N1-S2-O3 172°; N1-S2-C5-C6 168° | 0.71
4: H15-N1-S2-O3 -25°; N1-S2-C5-C6 164° | 0.82
5: H15-N1-S2-O3 11°; N1-S2-C5-C6 176° | 1.15

NS(=O)(=O)[C@H]1N[C@H](Cl)[C@@H](NO)[C@H]2CC[C@@]12C(=O)c1nnon1:

1: H23-N1-S2-O3 -129°; N1-S2-C5-N6 169°; C7-C9-N10-O11 52°; C9-N10-O11-H30 125°; C14-C15-C16-O17 13° | 0.00
2: H23-N1-S2-O3 179°; N1-S2-C5-N6 -84°; C7-C9-N10-O11 -165°; C9-N10-O11-H30 -130°; C14-C15-C16-O17 20° | 0.17
3: H23-N1-S2-O3 4°; N1-S2-C5-N6 170°; C7-C9-N10-O11 -165°; C9-N10-O11-H30 -130°; C14-C15-C16-O17 12° | 0.37
4: H23-N1-S2-O3 -117°; N1-S2-C5-N6 -71°; C7-C9-N10-O11 54°; C9-N10-O11-H30 126°; C14-C15-C16-O17 -141° | 0.63
5: H23-N1-S2-O3 -147°; N1-S2-C5-N6 64°; C7-C9-N10-O11 -175°; C9-N10-O11-H30 123°; C14-C15-C16-O17 2° | 1.57

NS(=O)(=O)[C@H]1N[C@H](O)S[C@@H]1OCCO:

1: H15-N1-S2-O3 175°; N1-S2-C5-N6 -66°; N6-C7-O8-H20 -88°; S9-C10-O11-C12 90°; C10-O11-C12-C13 99°; hydrogen bond O14-H···O3 1.88 Å | 0.00
2: H15-N1-S2-O3 -110°; N1-S2-C5-N6 -48°; N6-C7-O8-H20 -53°; S9-C10-O11-C12 68°; C10-O11-C12-C13 180° | 1.41
3: H15-N1-S2-O3 2°; N1-S2-C5-N6 69°; N6-C7-O8-H20 53°; S9-C10-O11-C12 -58°; C10-O11-C12-C13 -129°; hydrogen bond O14-H···O3 2.11 Å | 2.10
4: H15-N1-S2-O3 -145°; N1-S2-C5-N6 -66°; N6-C7-O8-H20 -169°; S9-C10-O11-C12 -60°; C10-O11-C12-C13 -128°; hydrogen bond O14-H···O3 2.10 Å | 2.23
5: H15-N1-S2-O3 -129°; N1-S2-C5-N6 56°; N6-C7-O8-H20 -92°; S9-C10-O11-C12 88°; C10-O11-C12-C13 77°; hydrogen bond O14-H···O4 2.08 Å | 2.89